## Reaction enthalpies from bond strengths, calculated (isolated molecules, 298.15 K, bond dissociation enthalpies in kJ/mol, from a machine-learned potential, ±2 kJ/mol)

O=C(O)C1CCNC1 + Br → O=C(O)Br + C1CCNC1
Broken: C-C in O=C(O)C1CCNC1 380.8, Br-H in Br 364.7
Formed: C-Br in O=C(O)Br 287.7, C-H in C1CCNC1 407.0
ΔH = 745.5 - 694.7 = 50.8 kJ/mol

Nc1ccc(CC(=O)CCO)cc1 + C → Cc1ccc(CC(=O)CCO)cc1 + N
Broken: C-N in Nc1ccc(CC(=O)CCO)cc1 437.4, C-H in C 438.0
Formed: C-C in Cc1ccc(CC(=O)CCO)cc1 433.5, N-H in N 448.6
ΔH = 875.4 - 882.1 = -6.7 kJ/mol